Geometry (calculated, gas phase, Å, at the energy minimum)

21
C6H12O3
H 1.419 -2.365 -0.311
O 1.543 -2.645 -1.223
H -2.029 -0.942 2.240
C -0.086 1.255 -0.163
C 0.959 -1.642 -2.030
O -1.311 -0.318 2.130
H -2.306 1.458 2.502
H 2.429 -0.195 -1.474
H -2.567 0.772 0.882
H -0.280 1.838 -1.052
O 1.001 -0.678 0.716
C -0.659 1.741 1.140
C 1.344 -0.231 -1.593
H 1.066 0.483 -2.368
C -1.830 0.936 1.669
H 1.316 -1.818 -3.044
H 0.303 -0.612 1.389
C 0.695 0.177 -0.309
H 0.112 1.745 1.917
H -0.133 -1.733 -2.038
H -0.986 2.774 1.021

Structure: OCC/C=C(\O)CCO

18
C5H10O3
H -0.631 -1.165 -2.167
H -1.254 -2.458 -0.318
H -1.532 0.993 -0.224
H -0.620 0.514 1.575
C 0.539 0.888 -0.818
C -0.922 0.663 -1.064
C 1.134 0.787 0.373
H 0.482 -1.441 1.449
H 0.786 1.150 2.442
C -1.244 -0.796 -1.341
O -0.979 -1.554 -0.158
C 0.462 0.456 1.667
H 2.783 0.454 1.243
O 0.867 -0.840 2.098
H -1.245 1.243 -1.931
O 2.493 0.940 0.465
H -2.297 -0.896 -1.614
H 1.176 1.062 -1.677

Structure: OCC/C=C(/O)CO

18
C5H10O3
H -0.416 2.457 -0.106
O -0.852 -1.371 -0.124
H 0.906 1.605 1.910
H -0.326 -2.173 -2.235
C 1.215 -1.850 -1.135
H 1.964 0.392 0.142
C 0.434 -0.937 -0.247
C 0.194 0.994 1.355
H -1.196 2.639 1.482
C -0.841 1.918 0.742
H -1.409 -0.612 0.115
H 2.211 -1.448 -1.300
H -0.322 0.368 2.089
C 0.937 0.140 0.365
H -2.473 1.594 -0.317
O 0.603 -1.998 -2.405
H 1.310 -2.824 -0.643
O -1.939 1.106 0.310

Structure: OCC/C=C(\O)CO